# Computed geometry and vibrations of O=[N+]([O-])[C@@H]1CCC[C@@H]1CO, C6H11NO3 (gas phase, Å, at the energy minimum)

Frequencies (harmonic, cm-1): 64, 74, 130, 149, 203, 221, 297, 384, 443, 468, 480, 592, 628, 738, 756, 774, 860, 897, 908, 923, 973, 989, 1056, 1068, 1090, 1108, 1156, 1176, 1227, 1244, 1258, 1275, 1302, 1329, 1340, 1354, 1364, 1371, 1411, 1415, 1428, 1480, 1498, 1514, 1520, 1602, 3016, 3044, 3057, 3069, 3079, 3098, 3108, 3123, 3138, 3147, 3803
Zero-point energy: 468 kJ/mol
Entropy at 298.15 K (vibrations below 60 cm^-1 counted as 60): 402.1 J/(mol K)
Rotational constants (GHz): 1.797, 1.324, 0.949

21
C6H11NO3
O -2.1866 -0.3557 0.7960
N -1.5283 0.6630 0.6738
O -1.5888 1.6257 1.4325
C -0.5182 0.7425 -0.4369
C -0.8914 -0.1661 -1.5985
C -0.2512 -1.5406 -1.3011
C 0.6327 -1.3390 -0.0553
C 0.8133 0.1744 0.0766
C 1.2374 0.6388 1.4588
O 1.3518 2.0455 1.5499
H -0.4651 1.7992 -0.6767
H -1.9681 -0.2181 -1.7371
H -0.4633 0.2732 -2.4989
H -1.0119 -2.2950 -1.1191
H 0.3414 -1.8718 -2.1516
H 0.1240 -1.7208 0.8312
H 1.5896 -1.8520 -0.1301
H 1.5589 0.5227 -0.6433
H 2.2207 0.2278 1.6835
H 0.5435 0.2521 2.2124
H 0.4595 2.3941 1.6338